# Proton affinities, calculated (gas phase, 298.15 K, ±0.6 kcal/mol)

## O=C(NC(S)CO)c1ccccc1

{"ion_formed": "OCC(S)NC(=[OH+])c1ccccc1", "atom": "O", "proton_affinity_kcal_per_mol": 218.2}

## O=C(NC(S)[N+](=O)[O-])c1ccccc1

{"ion_formed": "O=[N+]([O-])C(S)NC(=[OH+])c1ccccc1", "atom": "O", "proton_affinity_kcal_per_mol": 204.0}